**Calculated molecules in contact (isolated molecules, best geometry found, against the relaxed molecules far apart, machine-learned potential, ±0.4 kJ/mol)**

| pair | interaction energy (kJ/mol) | closest contact |
| --- | --- | --- |
| CC[C@@H](C)CF with ethane (CC) | -9 | H···H 2.46 Å |
| methylamine (CN) with neopentane (CC(C)(C)C) | -9 | H···H 2.50 Å |
| C=C=CC=C with hydrogen cyanide (C#N) | -13 | C···H 2.55 Å |
| C=CCCF with furan (c1ccoc1) | -15 | H···C 2.69 Å |
| OCCO[SiH3] with furan (c1ccoc1) | -15 | H···C 2.38 Å |
| CS[C@@H](C)Cl with c1cnc[nH]1 | -25 | H···N 2.41 Å |
| CC#CCN with N-methylacetamide (CNC(C)=O) | -29 | N···H 2.06 Å |
| CP(C)CP with aniline (Nc1ccccc1) | -31 | H···H 2.56 Å |